Electron affinities of radicals, computed (gas phase, 298.15 K, machine-learned potential, ±0.5 kcal/mol)

{"radical": "CC[C](CC=O)S(C)=O", "anion": "CC[C-](CC=O)S(C)=O", "electron_affinity_kcal_per_mol": 39.9}
{"radical": "CC[C](CC=O)C(N)=O", "anion": "CC[C-](CC=O)C(N)=O", "electron_affinity_kcal_per_mol": 41.3}
{"radical": "CCC([SiH3])[CH]C=O", "anion": "CCC([SiH3])[CH-]C=O", "electron_affinity_kcal_per_mol": 44.2}
{"radical": "CCC([CH]C=O)c1ccco1", "anion": "CCC([CH-]C=O)c1ccco1", "electron_affinity_kcal_per_mol": 45.6}
{"radical": "[CH2]S(=O)C(CC)CC=O", "anion": "[CH2-]S(=O)C(CC)CC=O", "electron_affinity_kcal_per_mol": 46.3}
{"radical": "CCC([CH]C=O)Cc1ccc(Cl)cc1", "anion": "CCC([CH-]C=O)Cc1ccc(Cl)cc1", "electron_affinity_kcal_per_mol": 49.2}
{"radical": "CCC([CH]C=O)C(N)=O", "anion": "CCC([CH-]C=O)C(N)=O", "electron_affinity_kcal_per_mol": 56.9}
{"radical": "CCC([CH]C=O)S(C)=O", "anion": "CCC([CH-]C=O)S(C)=O", "electron_affinity_kcal_per_mol": 57.4}
{"radical": "CCC(CC=O)C([NH])=O", "anion": "CCC(CC=O)C([NH-])=O", "electron_affinity_kcal_per_mol": 73.1}